Calculated bonds broken and formed (gas phase, 298.15 K, bond dissociation enthalpies in kJ/mol, machine-learned potential, ±2 kJ/mol)

C#CCNC(=O)NCF + ClCl -> O=C(NCl)NCF + C#CCCl: ΔH 21 kJ/mol
  broken: N-C in C#CCNC(=O)NCF 330, Cl-Cl in ClCl 242
  formed: N-Cl in O=C(NCl)NCF 260, C-Cl in C#CCCl 291